Conformers, calculated (isolated molecules, atoms numbered as in the SMILES, hydrogens last, machine-learned potential, ±0.1 kcal/mol):

N#C[C@@H]1CCC[C@@]2(/N=N/[C@@H]3CCCCS3)CSCC[C@@H]12:

conformer  shape                                                                                                                                                                                                ΔE (kcal/mol)
1          C6-C7-N8-N9 81°; N8-N9-C10-C11 121°; C2 on C3 equatorial; N8 on C7 equatorial; C16 on C7 axial; C19 on C20 equatorial; C6 on C7 equatorial; N8 on C7 axial; C3 on C20 axial; N9 on C10 equatorial    0.00
2          C6-C7-N8-N9 83°; N8-N9-C10-C11 -123°; C2 on C3 equatorial; N8 on C7 equatorial; C16 on C7 axial; C19 on C20 equatorial; C6 on C7 equatorial; N8 on C7 axial; C3 on C20 axial; N9 on C10 equatorial   0.11
3          C6-C7-N8-N9 -92°; N8-N9-C10-C11 -115°; C2 on C3 equatorial; N8 on C7 equatorial; C16 on C7 axial; C19 on C20 equatorial; C6 on C7 equatorial; N8 on C7 axial; C3 on C20 axial; N9 on C10 equatorial  0.96
4          C6-C7-N8-N9 88°; N8-N9-C10-C11 14°; C2 on C3 equatorial; N8 on C7 equatorial; C16 on C7 axial; C19 on C20 equatorial; C6 on C7 equatorial; N8 on C7 axial; C3 on C20 axial; N9 on C10 equatorial     2.04

c1ccc(OCOCOCc2cccs2)cc1:

conformer  shape                                                                                       ΔE (kcal/mol)
1          C3-C4-O5-C6 -5°; C4-O5-C6-O7 68°; O5-C6-O7-C8 77°; C6-O7-C8-O9 -68°; O7-C8-O9-C10 -64°      0.00
2          C3-C4-O5-C6 2°; C4-O5-C6-O7 -68°; O5-C6-O7-C8 -66°; C6-O7-C8-O9 178°; O7-C8-O9-C10 -68°     0.24
3          C3-C4-O5-C6 -174°; C4-O5-C6-O7 176°; O5-C6-O7-C8 -73°; C6-O7-C8-O9 -71°; O7-C8-O9-C10 -67°  0.88
4          C3-C4-O5-C6 168°; C4-O5-C6-O7 75°; O5-C6-O7-C8 67°; C6-O7-C8-O9 70°; O7-C8-O9-C10 -159°     1.08
5          C3-C4-O5-C6 -169°; C4-O5-C6-O7 -73°; O5-C6-O7-C8 -63°; C6-O7-C8-O9 -66°; O7-C8-O9-C10 166°  1.98